## Enthalpies of homolysis (calculated, isolated molecules, 298.15 K, from a machine-learned potential, ±2 kJ/mol)

### CCN1CCN(c2ccccc2)CC1

bond: radicals formed, enthalpy of homolysis (kJ/mol)
C-H: CCN1CCN(c2cc[c]cc2)CC1 + hydrogen atom ([H]), 475
C-H: CCN1CCN(c2c[c]ccc2)CC1 + hydrogen atom ([H]), 469
C-H: CCN1CCN(c2[c]cccc2)CC1 + hydrogen atom ([H]), 466
C-H: [CH2]CN1CCN(c2ccccc2)CC1 + hydrogen atom ([H]), 423
C-N: CCN1CC[N]CC1 + phenyl radical ([c]1ccccc1), 401
C-H: CCN1C[CH]N(c2ccccc2)CC1 + hydrogen atom ([H]), 395
C-H: CCN1[CH]CN(c2ccccc2)CC1 + hydrogen atom ([H]), 390
C-H: C[CH]N1CCN(c2ccccc2)CC1 + hydrogen atom ([H]), 387
C-C: methyl radical ([CH3]) + [CH2]N1CCN(c2ccccc2)CC1, 343
C-N: ethyl radical ([CH2]C) + c1ccc(N2CC[N]CC2)cc1, 339

### CN(C)N1CCN(C(N)=O)CC1

N-H: CN(C)N1CCN(C([NH])=O)CC1 + hydrogen atom ([H]), 445
C-H: CN(C)N1C[CH]N(C(N)=O)CC1 + hydrogen atom ([H]), 395
C-N: CN(C)N1CCN([C]=O)CC1 + amino radical ([NH2]), 394
C-H: CN(C)N1[CH]CN(C(N)=O)CC1 + hydrogen atom ([H]), 388
C-H: [CH2]N(C)N1CCN(C(N)=O)CC1 + hydrogen atom ([H]), 388
C-N: CN(C)N1CC[N]CC1 + N[C]=O, 375
C-N: methyl radical ([CH3]) + C[N]N1CCN(C(N)=O)CC1, 268
N-N: C[N]C + NC(=O)N1CC[N]CC1, 240

### CN(C)N1CCN(C2CC2)CC1

C-H: CN(C)N1CCN(C2[CH]C2)CC1 + hydrogen atom ([H]), 458
C-H: CN(C)N1CCN([C]2CC2)CC1 + hydrogen atom ([H]), 417
C-H: CN(C)N1[CH]CN(C2CC2)CC1 + hydrogen atom ([H]), 397
C-H: CN(C)N1C[CH]N(C2CC2)CC1 + hydrogen atom ([H]), 393
C-H: [CH2]N(C)N1CCN(C2CC2)CC1 + hydrogen atom ([H]), 388
C-N: CN(C)N1CC[N]CC1 + [CH]1CC1, 387
C-N: methyl radical ([CH3]) + C[N]N1CCN(C2CC2)CC1, 267
N-N: C[N]C + C1CN(C2CC2)CC[N]1, 242

### CN(C)N1CCN(C=O)CC1

C-N: CN(C)N1CC[N]CC1 + formyl radical ([CH]=O), 398
C-H: CN(C)N1C[CH]N(C=O)CC1 + hydrogen atom ([H]), 396
C-H: CN(C)N1CCN([C]=O)CC1 + hydrogen atom ([H]), 395
C-H: CN(C)N1[CH]CN(C=O)CC1 + hydrogen atom ([H]), 390
C-H: [CH2]N(C)N1CCN(C=O)CC1 + hydrogen atom ([H]), 389
C-N: methyl radical ([CH3]) + C[N]N1CCN(C=O)CC1, 272
N-N: C[N]C + O=CN1CC[N]CC1, 244